**Calculated bonds broken and formed (gas phase, 298.15 K, bond dissociation enthalpies in kJ/mol, ±2 kJ/mol)**

COC(=O)CCCCCCc1ccccc1 + BrBr -> COC(=O)CCCCBr + BrCCc1ccccc1: ΔH -34.2 kJ/mol
  broken: C-C in COC(=O)CCCCCCc1ccccc1 373.9, Br-Br in BrBr 192.5
  formed: C-Br in COC(=O)CCCCBr 300.1, C-Br in BrCCc1ccccc1 300.5

COC(=O)CCCCCOC(C)=O + C -> CCC(=O)OC + CCCCOC(C)=O: ΔH 11.4 kJ/mol
  broken: C-C in COC(=O)CCCCCOC(C)=O 360.2, C-H in C 438.0
  formed: C-C in CCC(=O)OC 362.2, C-H in CCCCOC(C)=O 424.6

COC(=O)CCCCCS + ClCl -> COC(=O)C(Cl)CCCCS + Cl: ΔH -104.7 kJ/mol
  broken: C-H in COC(=O)CCCCCS 394.2, Cl-Cl in ClCl 242.0
  formed: C-Cl in COC(=O)C(Cl)CCCCS 309.8, H-Cl in Cl 431.1

COCCCCCC#N + O -> COC(O)CCCCC#N + [H][H]: ΔH 44.2 kJ/mol
  broken: C-H in COCCCCCC#N 396.8, O-H in O 496.4
  formed: C-O in COC(O)CCCCC#N 413.6, H-H in [H][H] 435.4